# Calculated conformers of CC(=O)Nc1ncc2cc[nH]c2n1 (gas phase, atoms numbered as in the SMILES, hydrogens last, machine-learned potential, ±0.1 kcal/mol)

conformer: shape | ΔE (kcal/mol)
1: C1-C2-N4-C5 0°; C2-N4-C5-N6 179° | 0.00
2: C1-C2-N4-C5 1°; C2-N4-C5-N6 -1° | 0.20
3: C1-C2-N4-C5 -179°; C2-N4-C5-N6 -172° | 3.00
4: C1-C2-N4-C5 -177°; C2-N4-C5-N6 12° | 4.67